Isomers (calculated, gas phase, 298.15 K)

C5H8N2O4 (±0.2 kcal/mol):

isomer: enthalpy above the lowest of these (kcal/mol)
CN(/C=C/[N+](=O)[O-])CC(=O)O: 0.0
CN(/C=C\[N+](=O)[O-])CC(=O)O: 5.4

C8H11NO2S (±0.5 kcal/mol):

COC(=O)c1ccc(N(C)C)s1: 0.0
COCc1ccc(NC(C)=O)s1: 0.3

C10H11NO2 (±0.2 kcal/mol):

C=C/C=C(\NC(C)=O)C(=O)C#CC: 0.0
C=C/C=C(/NC(C)=O)C(=O)C#CC: 1.9

C7H13NO (±0.19 kcal/mol):

CN(C)/C=C/C=C/CO: 0.0
CN(C)/C=C/C=C\CO: 1.4
CN(C)/C=C\C=C\CO: 4.7
CN(C)/C=C\C=C/CO: 5.8

C7H15NOS (±0.2 kcal/mol):

CSC/C(=N\O)C(C)(C)C: 0.0
CSC/C(=N/O)C(C)(C)C: 1.6

C4H5F3N2 (±0.19 kcal/mol):

N/C=C\C=N\C(F)(F)F: 0.0
N/C=C/C=N/C(F)(F)F: 4.9
N/C=C/C=N\C(F)(F)F: 6.7
N/C=C\C=N/C(F)(F)F: 9.5

C14H13NO (±0.3 kcal/mol):

COc1ccc(/C=C/c2ccncc2)cc1: 0.0
COc1ccc(/C=C\c2ccncc2)cc1: 3.2

C15H20O2 (±0.3 kcal/mol):

CC(=O)O[C@H]1CC[C@H](Cc2ccccc2)CC1: 0.0
CC(=O)O[C@H]1CC[C@@H](Cc2ccccc2)CC1: 0.3